## Reaction energies (computed, gas phase, 298.15 K, machine-learned potential, ±0.6 kcal/mol)

reaction	ΔH (kcal/mol)	Gibbs energy of reaction (kcal/mol)
CCOC(=S)CSC + ClCl = CSCC(=S)OCCCl + Cl	-26.4	-25.8
CCOC(=S)CSC + ClCl = CSCC(=S)OC(C)Cl + Cl	-29.0	-28.1